Enthalpies of isomers, computed (gas phase, 298.15 K, ±3 kJ/mol):

C6H8N4O4

| isomer | relative enthalpy (kJ/mol) |
| --- | --- |
| CC(=O)Nc1c(C(=O)O)nnn1CO | 0 |
| COC(=O)NNc1n[nH]cc1C(=O)O | 38 |
| CC[C@H](O)C(=O)n1nnnc1C(=O)O | 129 |
| COC(=O)[C@H](CC(N)=O)c1nnon1 | 184 |
| O=Cc1nnnc(O)c1N(O)CCO | 383 |

C14H18O3

| isomer | relative enthalpy (kJ/mol) |
| --- | --- |
| O=C(O)[C@H]1C[C@@H](c2ccccc2)CC[C@@H]1CO | 0 |
| CC(=O)C[C@H](CCc1ccccc1)OC(C)=O | 31 |
| CC(=O)O[C@@H]1CC[C@@H](Oc2ccccc2)CC1 | 43 |
| COc1ccc([C@H]2CC[C@@H](CC(=O)O)C2)cc1 | 53 |
| COC(=O)[C@@H]1CC[C@@H](Oc2ccccc2)CC1 | 64 |
| CC(C)(C)[C@H]1COC(=O)[C@@H]1Oc1ccccc1 | 85 |
| C=C[C@H](Cc1ccccc1)OC(=O)CCCO | 115 |
| C=C[C@H](CC)OC(=O)Cc1ccc(OC)cc1 | 146 |
| C=C[C@H](OC(=O)CCC)c1ccc(OC)cc1 | 148 |
| C=C[C@H](COC)OC(=O)CCc1ccccc1 | 165 |
| C=C(COC)CO/C=C\c1ccc(OC)cc1 | 324 |
| C=C[C@H](OC/C=C/OC)c1ccc(OC)cc1 | 334 |